Reaction thermochemistry, computed (gas phase, 298.15 K, ±2 to 4 kJ/mol)

reaction,ΔH (kJ/mol),Gibbs energy of reaction (kJ/mol)
O=C(OCBr)C(O)Cc1ccccc1 + chlorine (ClCl) = O=C(OCBr)C(O)Cc1ccc(Cl)cc1 + hydrogen chloride (Cl),-123,-120
O=C(OCBr)C(O)Cc1ccccc1 + ammonia (N) = NCOC(=O)C(O)Cc1ccccc1 + hydrogen bromide (Br),-14,-13
O=C(OCBr)C(O)Cc1ccccc1 + chlorine (ClCl) = O=C(OCBr)C(O)Cc1ccccc1Cl + hydrogen chloride (Cl),-120,-118
O=C(OCBr)C(O)Cc1ccccc1 + chlorine (ClCl) = O=C(OCBr)C(O)C(Cl)c1ccccc1 + hydrogen chloride (Cl),-107,-106
O=C(OCBr)C(O)Cc1ccccc1 + nitric acid (O[N+](=O)[O-]) = O=C(OCBr)C(O)Cc1ccccc1[N+](=O)[O-] + water (O),-117,-109
O=C(OCBr)C(O)Cc1ccccc1 = O=C(C=Cc1ccccc1)OCBr + water (O),30,-20
O=C(OCBr)C(O)Cc1ccccc1 + nitric acid (O[N+](=O)[O-]) = O=C(OCBr)C(O)Cc1ccc([N+](=O)[O-])cc1 + water (O),-124,-117
O=C(OCBr)C(O)Cc1ccccc1 + chlorine (ClCl) = O=C(OCBr)C(O)(Cl)Cc1ccccc1 + hydrogen chloride (Cl),-132,-127
O=C(OCBr)C(O)F + water (O) = O=C(O)C(O)F + OCBr,1,-5
O=C(OCBr)C(O)F + hydrogen chloride (Cl) = O=C(OCCl)C(O)F + hydrogen bromide (Br),6,6
O=C(OCBr)C(O)F + methane (C) = CC(O)F + O=COCBr,17,7
O=C(OCBr)C(O)F = O=C(F)C(=O)OCBr + hydrogen ([H][H]),71,34
O=C(OCBr)C(O)F + methane (C) = CC(=O)OCBr + OCF,12,-2
O=C(OCBr)C(O)F + chlorine (ClCl) = O=C(OCBr)C(O)(F)Cl + hydrogen chloride (Cl),-116,-112
O=C(OCBr)C(O)F + chlorine (ClCl) = O=C(OC(Cl)Br)C(O)F + hydrogen chloride (Cl),-99,-96
O=C(OCBr)C(O)F + ammonia (N) = NCOC(=O)C(O)F + hydrogen bromide (Br),-18,-16
O=C(OCBr)C(O)S + chlorine (ClCl) = O=C(OCBr)C(O)(S)Cl + hydrogen chloride (Cl),-110,-106
O=C(OCBr)C(O)S + ammonia (N) = NCOC(=O)C(O)S + hydrogen bromide (Br),-17,-15
O=C(OCBr)C(O)S + chlorine (ClCl) = O=C(OC(Cl)Br)C(O)S + hydrogen chloride (Cl),-98,-96
O=C(OCBr)C(O)S + water (O) = O=C(O)C(O)S + OCBr,2,-5
O=C(OCBr)C(O)S + methane (C) = CC(=O)OCBr + OCS,15,1
O=C(OCBr)C(O)S + hydrogen chloride (Cl) = O=C(OCCl)C(O)S + hydrogen bromide (Br),6,5
O=C(OCBr)C(O)S = O=C(S)C(=O)OCBr + hydrogen ([H][H]),66,31
O=C(OCBr)C(O)S + methane (C) = CC(O)S + O=COCBr,30,20
O=C(OCBr)C(O)[N+](=O)[O-] + hydrogen chloride (Cl) = O=C(OCCl)C(O)[N+](=O)[O-] + hydrogen bromide (Br),6,5
O=C(OCBr)C(O)[N+](=O)[O-] = O=C(OCBr)C(=O)[N+](=O)[O-] + hydrogen ([H][H]),124,86
O=C(OCBr)C(O)[N+](=O)[O-] + methane (C) = CC(O)[N+](=O)[O-] + O=COCBr,8,-3
O=C(OCBr)C(O)[N+](=O)[O-] + water (O) = O=C(O)C(O)[N+](=O)[O-] + OCBr,1,-5
O=C(OCBr)C(O)[N+](=O)[O-] + ammonia (N) = NCOC(=O)C(O)[N+](=O)[O-] + hydrogen bromide (Br),-21,-20
O=C(OCBr)C(O)[N+](=O)[O-] + chlorine (ClCl) = O=C(OCBr)C(O)(Cl)[N+](=O)[O-] + hydrogen chloride (Cl),-100,-95
O=C(OCBr)C(O)[N+](=O)[O-] + chlorine (ClCl) = O=C(OC(Cl)Br)C(O)[N+](=O)[O-] + hydrogen chloride (Cl),-98,-95
O=C(OCBr)C(O)[N+](=O)[O-] + methane (C) = CC(=O)OCBr + O=[N+]([O-])CO,-1,-15
O=C(OCBr)C(O)c1ccccc1 + nitric acid (O[N+](=O)[O-]) = O=C(OCBr)C(O)c1ccccc1[N+](=O)[O-] + water (O),-116,-107
O=C(OCBr)C(O)c1ccccc1 + chlorine (ClCl) = O=C(OCBr)C(O)c1ccc(Cl)cc1 + hydrogen chloride (Cl),-123,-120
O=C(OCBr)C(O)c1ccccc1 + hydrogen chloride (Cl) = O=C(OCCl)C(O)c1ccccc1 + hydrogen bromide (Br),6,5
O=C(OCBr)C(O)c1ccccc1 = O=C(OCBr)C(=O)c1ccccc1 + hydrogen ([H][H]),84,47
O=C(OCBr)C(O)c1ccccc1 + chlorine (ClCl) = O=C(OC(Cl)Br)C(O)c1ccccc1 + hydrogen chloride (Cl),-103,-99
O=C(OCBr)C(O)c1ccccc1 + nitric acid (O[N+](=O)[O-]) = O=C(OCBr)C(O)c1cccc([N+](=O)[O-])c1 + water (O),-118,-113
O=C(OCBr)C(O)c1ccccc1 + chlorine (ClCl) = O=C(OCBr)C(O)(Cl)c1ccccc1 + hydrogen chloride (Cl),-124,-120
O=C(OCBr)C(O)c1ccccc1 + methane (C) = CC(O)c1ccccc1 + O=COCBr,41,27
O=C(OCC(F)(F)F)C(O)C(F)(F)F + methane (C) = CC(O)C(=O)OCC(F)(F)F + fluoroform (FC(F)F),6,-4
O=C(OCC(F)(F)F)C(O)C(F)(F)F + water (O) = O=C(O)C(O)C(F)(F)F + OCC(F)(F)F,4,-3
O=C(OCC(F)(F)F)C(O)C(F)(F)F + chlorine (ClCl) = O=C(OCC(F)(F)F)C(O)(Cl)C(F)(F)F + hydrogen chloride (Cl),-108,-103
O=C(OCC(F)(F)F)C(O)C(F)(F)F = O=C(OCC(F)(F)F)C(=O)C(F)(F)F + hydrogen ([H][H]),131,93
O=C(OCC(F)(F)F)C(O)C(F)(F)F + methane (C) = CC(F)(F)F + COC(=O)C(O)C(F)(F)F,-13,-20
O=C(OCC(F)(F)F)C(O)C(F)(F)F + chlorine (ClCl) = O=C(OC(Cl)C(F)(F)F)C(O)C(F)(F)F + hydrogen chloride (Cl),-103,-99
O=C(OCC(F)(F)F)C(O)C1CC1 + methane (C) = CC(F)(F)F + COC(=O)C(O)C1CC1,-9,-17
O=C(OCC(F)(F)F)C(O)C1CC1 + chlorine (ClCl) = O=C(OCC(F)(F)F)C(O)(Cl)C1CC1 + hydrogen chloride (Cl),-133,-129
O=C(OCC(F)(F)F)C(O)C1CC1 + methane (C) = CC(O)C1CC1 + O=COCC(F)(F)F,33,22
O=C(OCC(F)(F)F)C(O)C1CC1 + hydrogen ([H][H]) = CC(C)C(O)C(=O)OCC(F)(F)F,-161,-127
O=C(OCC(F)(F)F)C(O)C1CC1 = O=C(OCC(F)(F)F)C(=O)C1CC1 + hydrogen ([H][H]),80,42
O=C(OCC(F)(F)F)C(O)C1CC1 = O=C(C=C1CC1)OCC(F)(F)F + water (O),75,25
O=C(OCC(F)(F)F)C(O)C1CC1 + hydrogen ([H][H]) = CCCC(O)C(=O)OCC(F)(F)F,-154,-122
O=C(OCC(F)(F)F)C(O)C1CC1 + chlorine (ClCl) = O=C(OCC(F)(F)F)C(O)C1CC1Cl + hydrogen chloride (Cl),-118,-115
O=C(OCC(F)(F)F)C(O)CO = O=CC(O)C(=O)OCC(F)(F)F + hydrogen ([H][H]),96,59
O=C(OCC(F)(F)F)C(O)CO + chlorine (ClCl) = O=C(OCC(F)(F)F)C(O)C(O)Cl + hydrogen chloride (Cl),-137,-133
O=C(OCC(F)(F)F)C(O)CO = O=C(CO)C(=O)OCC(F)(F)F + hydrogen ([H][H]),100,62
O=C(OCC(F)(F)F)C(O)CO + chlorine (ClCl) = O=C(OCC(F)(F)F)C(O)(Cl)CO + hydrogen chloride (Cl),-127,-123
O=C(OCC(F)(F)F)C(O)CO + water (O) = O=C(O)C(O)CO + OCC(F)(F)F,6,0
O=C(OCC(F)(F)F)C(O)CO = O=C(C=CO)OCC(F)(F)F + water (O),-7,-52
O=C(OCC(F)(F)F)C(O)CO + methane (C) = CC(F)(F)F + COC(=O)C(O)CO,-9,-16
O=C(OCC(F)(F)F)C(O)CO = C=C(O)C(=O)OCC(F)(F)F + water (O),19,-27
O=C(OCC(F)(F)F)C(O)Cc1ccccc1 + methane (C) = CC(O)Cc1ccccc1 + O=COCC(F)(F)F,37,23
O=C(OCC(F)(F)F)C(O)Cc1ccccc1 + chlorine (ClCl) = O=C(OCC(F)(F)F)C(O)Cc1ccccc1Cl + hydrogen chloride (Cl),-123,-118
O=C(OCC(F)(F)F)C(O)Cc1ccccc1 = O=C(C=Cc1ccccc1)OCC(F)(F)F + water (O),30,-20
O=C(OCC(F)(F)F)C(O)Cc1ccccc1 + chlorine (ClCl) = O=C(OCC(F)(F)F)C(O)C(Cl)c1ccccc1 + hydrogen chloride (Cl),-112,-110
O=C(OCC(F)(F)F)C(O)Cc1ccccc1 = O=C(Cc1ccccc1)C(=O)OCC(F)(F)F + hydrogen ([H][H]),99,61
O=C(OCC(F)(F)F)C(O)Cc1ccccc1 + chlorine (ClCl) = O=C(OCC(F)(F)F)C(O)(Cl)Cc1ccccc1 + hydrogen chloride (Cl),-130,-126
O=C(OCC(F)(F)F)C(O)Cc1ccccc1 + nitric acid (O[N+](=O)[O-]) = O=C(OCC(F)(F)F)C(O)Cc1ccc([N+](=O)[O-])cc1 + water (O),-128,-121
O=C(OCC(F)(F)F)C(O)Cc1ccccc1 + methane (C) = CCOC(=O)C(O)Cc1ccccc1 + fluoroform (FC(F)F),16,7
O=C(OCC(F)(F)F)C(O)F = O=C(F)C(=O)OCC(F)(F)F + hydrogen ([H][H]),72,34
O=C(OCC(F)(F)F)C(O)F + methane (C) = CC(F)(F)F + COC(=O)C(O)F,-12,-19
O=C(OCC(F)(F)F)C(O)F + chlorine (ClCl) = O=C(OCC(F)(F)F)C(O)(F)Cl + hydrogen chloride (Cl),-115,-111
O=C(OCC(F)(F)F)C(O)F + chlorine (ClCl) = O=C(OC(Cl)C(F)(F)F)C(O)F + hydrogen chloride (Cl),-103,-99
O=C(OCC(F)(F)F)C(O)F + methane (C) = CC(=O)OCC(F)(F)F + OCF,3,-10
O=C(OCC(F)(F)F)C(O)F + water (O) = O=C(O)C(O)F + OCC(F)(F)F,5,-1
O=C(OCC(F)(F)F)C(O)O + water (O) = O=C(O)C(O)O + OCC(F)(F)F,9,2
O=C(OCC(F)(F)F)C(O)O + methane (C) = CC(F)(F)F + COC(=O)C(O)O,-9,-16
O=C(OCC(F)(F)F)C(O)O + chlorine (ClCl) = O=C(OCC(F)(F)F)C(O)(O)Cl + hydrogen chloride (Cl),-128,-124
O=C(OCC(F)(F)F)C(O)O = O=C(O)C(=O)OCC(F)(F)F + hydrogen ([H][H]),37,3
O=C(OCC(F)(F)F)C(O)O + methane (C) = CC(O)O + O=COCC(F)(F)F,15,7
O=C(OCC(F)(F)F)C(O)O + chlorine (ClCl) = O=C(OC(Cl)C(F)(F)F)C(O)O + hydrogen chloride (Cl),-104,-101
O=C(OCC1CC1)C(O)C1CC1 + methane (C) = CC(O)C1CC1 + O=COCC1CC1,36,26
O=C(OCC1CC1)C(O)C1CC1 + hydrogen ([H][H]) = CC(C)C(O)C(=O)OCC1CC1,-161,-127
O=C(OCC1CC1)C(O)C1CC1 + methane (C) = methylcyclopropane (CC1CC1) + O=C(CO)OCC1CC1,28,16
O=C(OCC1CC1)C(O)C1CC1 + chlorine (ClCl) = O=C(OCC1CC1)C(O)C1CC1Cl + hydrogen chloride (Cl),-109,-108
O=C(OCC1CC1)C(O)C1CC1 = O=C(OCC1CC1)C(=O)C1CC1 + hydrogen ([H][H]),81,43
O=C(OCC1CC1)C(O)C1CC1 + hydrogen ([H][H]) = CC(C)COC(=O)C(O)C1CC1,-160,-126
O=C(OCC1CC1)C(O)C1CC1 + water (O) = O=C(O)C(O)C1CC1 + hydroxymethylcyclopropane (OCC1CC1),21,13
O=C(OCC1CC1)C(O)C1CC1 + chlorine (ClCl) = O=C(OCC1CC1)C(O)C1(Cl)CC1 + hydrogen chloride (Cl),-121,-117